Conformers (computed, isolated molecules, atoms numbered as in the SMILES, hydrogens last, ±0.004 eV)

C[P@](c1nncs1)[C@H](NN)S(=O)(=O)[C@@H]1CCC[C@@H](C(=O)O)C1:

conformer: shape | relative energy (eV)
- 1: C1-P2-C3-N4 -167°; C1-P2-C8-N9 42°; P2-C8-N9-N10 159°; C8-N9-N10-H29 89°; P2-C8-S11-O12 143°; S11 on C14 equatorial; C19 on C18 axial | 0.000
- 2: C1-P2-C3-N4 -43°; C1-P2-C8-N9 -75°; P2-C8-N9-N10 163°; C8-N9-N10-H29 -79°; P2-C8-S11-O12 159°; S11 on C14 equatorial; C19 on C18 axial; hydrogen bond N10-H···O12 2.14 Å | 0.072
- 3: C1-P2-C3-N4 -132°; C1-P2-C8-N9 19°; P2-C8-N9-N10 79°; C8-N9-N10-H29 -88°; P2-C8-S11-O12 -61°; S11 on C14 equatorial; C19 on C18 axial; hydrogen bond N9-H···O13 2.26 Å | 0.087
- 4: C1-P2-C3-N4 -44°; C1-P2-C8-N9 -63°; P2-C8-N9-N10 94°; C8-N9-N10-H29 86°; P2-C8-S11-O12 -60°; S11 on C14 equatorial; C19 on C18 axial; hydrogen bond N9-H···O13 2.26 Å | 0.227
- 5: C1-P2-C3-N4 154°; C1-P2-C8-N9 -75°; P2-C8-N9-N10 155°; C8-N9-N10-H29 -160°; P2-C8-S11-O12 -80°; hydrogen bond N10-H···O13 2.26 Å | 0.238

C[P@](c1nnn[nH]1)[C@H](Cl)S(=O)(=O)c1cc2cccnc2cn1:

- 1: C1-P2-C3-N4 24°; C1-P2-C8-Cl9 -49°; P2-C8-S10-O11 -59°; C8-S10-C13-C14 -128°; hydrogen bond N7-H···O11 1.96 Å | 0.000
- 2: C1-P2-C3-N4 5°; C1-P2-C8-Cl9 -73°; P2-C8-S10-O11 159°; C8-S10-C13-C14 100°; hydrogen bond N7-H···N22 2.15 Å | 0.006
- 3: C1-P2-C3-N4 22°; C1-P2-C8-Cl9 -56°; P2-C8-S10-O11 -171°; C8-S10-C13-C14 112°; hydrogen bond N7-H···O12 1.95 Å | 0.089
- 4: C1-P2-C3-N4 22°; C1-P2-C8-Cl9 -55°; P2-C8-S10-O11 -167°; C8-S10-C13-C14 118°; hydrogen bond N7-H···O12 1.96 Å | 0.091

C[P@](c1nnn[nH]1)[C@@H](Cl)S(=O)(=O)c1cc2cccnc2cn1:

- 1: C1-P2-C3-N4 27°; C1-P2-C8-Cl9 62°; P2-C8-S10-O11 -67°; C8-S10-C13-C14 126°; hydrogen bond N7-H···O11 1.96 Å | 0.000
- 2: C1-P2-C3-N4 28°; C1-P2-C8-Cl9 63°; P2-C8-S10-O11 176°; C8-S10-C13-C14 -129°; hydrogen bond N7-H···O12 1.96 Å | 0.036
- 3: C1-P2-C3-N4 27°; C1-P2-C8-Cl9 64°; P2-C8-S10-O11 -50°; C8-S10-C13-C14 -130°; hydrogen bond N7-H···O11 1.97 Å | 0.037
- 4: C1-P2-C3-N4 27°; C1-P2-C8-Cl9 63°; P2-C8-S10-O11 -58°; C8-S10-C13-C14 -96°; hydrogen bond N7-H···O11 1.97 Å | 0.142

C[P@](n1cc(CO)nc1C#CS(N)(=O)=O)[C@](S)(Br)NO:

- 1: C1-P2-N3-C4 -15°; C4-C5-C6-O7 1°; C5-C6-O7-H27 -179°; C11-S12-N13-H28 -108°; C1-P2-C16-S17 62°; hydrogen bond O20-H···O14 1.93 Å | 0.000
- 2: C1-P2-N3-C4 142°; C4-C5-C6-O7 -124°; C5-C6-O7-H27 -48°; C11-S12-N13-H28 63°; C1-P2-C16-S17 -79°; hydrogen bond O20-H···O14 1.88 Å | 0.051
- 3: C1-P2-N3-C4 143°; C4-C5-C6-O7 -121°; C5-C6-O7-H27 -49°; C11-S12-N13-H28 -117°; C1-P2-C16-S17 -79°; hydrogen bond O20-H···O15 1.89 Å | 0.091
- 4: C1-P2-N3-C4 141°; C4-C5-C6-O7 124°; C5-C6-O7-H27 49°; C11-S12-N13-H28 67°; C1-P2-C16-S17 -74°; hydrogen bond O20-H···O14 2.17 Å | 0.111
- 5: C1-P2-N3-C4 -20°; C4-C5-C6-O7 -123°; C5-C6-O7-H27 -47°; C11-S12-N13-H28 -113°; C1-P2-C16-S17 173° | 0.159

C[P@](n1cc(CO)nc1C#CS(N)(=O)=O)[C@@](S)(Br)NO:

- 1: C1-P2-N3-C4 -18°; C4-C5-C6-O7 -16°; C5-C6-O7-H27 -67°; C11-S12-N13-H28 -114°; C1-P2-C16-S17 -61°; hydrogen bond O20-H···O15 1.95 Å | 0.000
- 2: C1-P2-N3-C4 141°; C4-C5-C6-O7 3°; C5-C6-O7-H27 -177°; C11-S12-N13-H28 -132°; C1-P2-C16-S17 168°; hydrogen bond N13-H···O20 2.23 Å; hydrogen bond N19-H···O15 2.17 Å | 0.075
- 3: C1-P2-N3-C4 158°; C4-C5-C6-O7 124°; C5-C6-O7-H27 50°; C11-S12-N13-H28 -69°; C1-P2-C16-S17 -72° | 0.154
- 4: C1-P2-N3-C4 -24°; C4-C5-C6-O7 123°; C5-C6-O7-H27 50°; C11-S12-N13-H28 113°; C1-P2-C16-S17 177° | 0.193
- 5: C1-P2-N3-C4 149°; C4-C5-C6-O7 -3°; C5-C6-O7-H27 178°; C11-S12-N13-H28 64°; C1-P2-C16-S17 42° | 0.236

C[P@](n1nc(Br)nc1C(F)(F)C(=O)CCO)[C@](C)(CO)C(N)=O:

- 1: C1-P2-N3-N4 -48°; N7-C8-C9-F10 27°; C8-C9-C12-O13 -107°; C9-C12-C14-C15 -156°; C12-C14-C15-O16 67°; hydrogen bond O16-H···O23 1.86 Å; hydrogen bond N22-H···O16 2.13 Å | 0.000
- 2: C1-P2-N3-N4 -60°; N7-C8-C9-F10 -1°; C8-C9-C12-O13 38°; C9-C12-C14-C15 169°; C12-C14-C15-O16 -70°; hydrogen bond O16-H···O20 2.02 Å; hydrogen bond O20-H···O13 2.03 Å; hydrogen bond N22-H···N4 2.01 Å | 0.003
- 3: C1-P2-N3-N4 -67°; N7-C8-C9-F10 -11°; C8-C9-C12-O13 -137°; C9-C12-C14-C15 -174°; C12-C14-C15-O16 56°; hydrogen bond O16-H···O13 2.15 Å; hydrogen bond O20-H···O23 1.93 Å; hydrogen bond N22-H···O16 1.98 Å | 0.080
- 4: C1-P2-N3-N4 -45°; N7-C8-C9-F10 -112°; C8-C9-C12-O13 82°; C9-C12-C14-C15 67°; C12-C14-C15-O16 64°; hydrogen bond O16-H···N7 2.06 Å; hydrogen bond O20-H···N4 1.95 Å | 0.129
- 5: C1-P2-N3-N4 -47°; N7-C8-C9-F10 -16°; C8-C9-C12-O13 20°; C9-C12-C14-C15 -58°; C12-C14-C15-O16 -60°; hydrogen bond N22-H···O20 2.08 Å | 0.277